**Electron affinities of radicals (calculated, isolated molecules, 298.15 K, ±0.5 kcal/mol)**

{"radical": "CC(=O)CNC(=O)[C](N)CN", "anion": "CC(=O)CNC(=O)[C-](N)CN", "electron_affinity_kcal_per_mol": 30.6}
{"radical": "CC(=O)CNC(=O)C([NH])CN", "anion": "CC(=O)CNC(=O)C([NH-])CN", "electron_affinity_kcal_per_mol": 46.5}
{"radical": "[CH2]C(=O)CNC(=O)C(N)CN", "anion": "[CH2-]C(=O)CNC(=O)C(N)CN", "electron_affinity_kcal_per_mol": 50.6}
{"radical": "CC(=O)C[N]C(=O)C(N)CN", "anion": "CC(=O)C[N-]C(=O)C(N)CN", "electron_affinity_kcal_per_mol": 76.6}